# Tautomeric equilibria (computed, isolated molecules, 298.15 K, ±0.016 to 0.04 eV)

tautomer A	tautomer B	ΔH (A to B) (eV)	ΔG (A to B) (eV)
O=C(OC1(C(F)(F)F)CCCCC1)C1NCC2OCCCC2S1	OC(OC1(C(F)(F)F)CCCCC1)=C1NCC2OCCCC2S1	1.046	1.057
CC(CC(=O)O)=NO	CC(=CC(=O)O)NO	0.277	0.320
CC(CC(=O)O)=NO	CC(CC(=O)O)N=O	0.735	0.744
CC(CC(=O)O)=NO	CC(C=C(O)O)N=O	1.667	1.716
CC(CC(=O)O)=NO	CC(C=C(O)O)=NO	0.543	0.582
CC(=O)c1cccc2cc(C)[nH]c12	C=C(O)C1C=CC=C2C=C(C)N=C21	2.184	2.193
CC(=O)c1cccc2cc(C)[nH]c12	C=C(O)c1cccc2cc(C)[nH]c12	0.703	0.710
CC(=O)c1cccc2cc(C)[nH]c12	CC(=O)C1C=CC=C2C=C(C)N=C21	1.789	1.752